**Enthalpies of homolysis of Nc1ccc(S)cc1 (computed, isolated molecules, 298.15 K, machine-learned potential, ±1.9 kJ/mol)**

bond,radicals formed,enthalpy of homolysis (kJ/mol)
C-N,[NH2] + Sc1cc[c]cc1,437
C-S,Nc1cc[c]cc1 + [SH],370
N-H,[NH]c1ccc(S)cc1 + [H],373
C-H,Nc1[c]cc(S)cc1 + [H],473
C-H,Nc1c[c]c(S)cc1 + [H],473
S-H,Nc1ccc([S])cc1 + [H],320